Reaction enthalpies from bond strengths, calculated (gas phase, 298.15 K, bond dissociation enthalpies in kJ/mol, from a machine-learned potential, ±2 kJ/mol)

N#Cc1ccc(-c2ccc(N)o2)cc1 + Cl → NCl + N#Cc1ccc(-c2ccco2)cc1: ΔH 142 kJ/mol
  broken: N-C in N#Cc1ccc(-c2ccc(N)o2)cc1 470, Cl-H in Cl 431
  formed: N-Cl in NCl 256, C-H in N#Cc1ccc(-c2ccco2)cc1 503

Cc1ccc(C(O)S)cc1 + ClCl → Cl + Cc1ccc(C(O)(S)Cl)cc1: ΔH -127 kJ/mol
  broken: H-C in Cc1ccc(C(O)S)cc1 343, Cl-Cl in ClCl 242
  formed: H-Cl in Cl 431, C-Cl in Cc1ccc(C(O)(S)Cl)cc1 281

CC(=O)NC1CCC(B(O)O)NC1 + [H][H] → O=CNC1CCC(B(O)O)NC1 + C: ΔH -39 kJ/mol
  broken: C-C in CC(=O)NC1CCC(B(O)O)NC1 369, H-H in [H][H] 435
  formed: C-H in O=CNC1CCC(B(O)O)NC1 405, C-H in C 438

CC(=O)NCC(=O)OC(=O)Cc1ccncc1 + [H][H] → NCC(=O)OC(=O)Cc1ccncc1 + CC=O: ΔH 50 kJ/mol
  broken: N-C in CC(=O)NCC(=O)OC(=O)Cc1ccncc1 414, H-H in [H][H] 435
  formed: N-H in NCC(=O)OC(=O)Cc1ccncc1 426, C-H in CC=O 373